Calculated vibrations (gas phase, harmonic):

**CC[C@H](/C=C/[C@H]1CC[C@@H]2CCC[C@H]2C1)Oc1c[nH]cc1Cl, C18H26ClNO**

Vibrational wavenumbers, cm⁻¹: 3, 14, 29, 45, 60, 70, 76, 88, 124, 151, 169, 179, 208, 219, 229, 232, 273, 278, 326, 332, 382, 394, 420, 430, 432, 461, 482, 504, 541, 549, 562, 610, 630, 636, 642, 704, 755, 770, 782, 790, 798, 840, 851, 871, 895, 912, 916, 924, 930, 959, 973, 993, 997, 1023, 1031, 1056, 1065, 1067, 1079, 1089, 1095, 1107, 1127, 1136, 1146, 1155, 1164, 1166, 1178, 1208, 1217, 1242, 1243, 1246, 1265, 1282, 1287, 1301, 1304, 1311, 1322, 1325, 1329, 1331, 1332, 1346, 1351, 1361, 1371, 1377, 1392, 1396, 1406, 1408, 1415, 1425, 1484, 1484, 1485, 1491, 1492, 1499, 1500, 1503, 1516, 1520, 1551, 1614, 1721, 2968, 2981, 3002, 3007, 3013, 3018, 3034, 3035, 3036, 3042, 3042, 3059, 3064, 3067, 3074, 3082, 3085, 3094, 3110, 3113, 3114, 3131, 3136, 3280, 3283, 3702
Zero-point energy: 1078.7 kJ/mol
Entropy at 298.15 K (vibrations below 60 cm^-1 counted as 60): 631.3 J/(mol K)
Rotational constants (GHz): 0.450, 0.141, 0.121

**CC[C@H](/C=C/[C@@H]1CC[C@H]2CCC[C@H]2C1)Oc1c[nH]cc1Cl, C18H26ClNO**

Vibrational wavenumbers, cm⁻¹: 10, 15, 26, 46, 56, 62, 94, 102, 107, 160, 164, 177, 203, 220, 235, 264, 282, 299, 315, 331, 333, 390, 406, 432, 441, 460, 502, 527, 546, 551, 603, 630, 642, 653, 674, 724, 760, 781, 784, 795, 797, 822, 843, 860, 895, 896, 908, 923, 928, 951, 990, 996, 998, 1008, 1017, 1046, 1057, 1066, 1066, 1072, 1086, 1093, 1107, 1127, 1134, 1140, 1174, 1186, 1197, 1212, 1229, 1232, 1235, 1243, 1262, 1280, 1284, 1299, 1308, 1316, 1321, 1328, 1330, 1333, 1337, 1339, 1348, 1363, 1375, 1382, 1388, 1394, 1400, 1407, 1415, 1421, 1484, 1484, 1490, 1494, 1497, 1498, 1503, 1506, 1515, 1523, 1552, 1614, 1721, 3005, 3006, 3015, 3020, 3022, 3031, 3032, 3039, 3045, 3045, 3051, 3059, 3064, 3065, 3070, 3084, 3089, 3093, 3112, 3113, 3114, 3122, 3126, 3280, 3284, 3702
Zero-point energy: 1079.8 kJ/mol
Entropy at 298.15 K (vibrations below 60 cm^-1 counted as 60): 629.2 J/(mol K)
Rotational constants (GHz): 0.464, 0.133, 0.115

**C(=N/c1ccccc1)/c1ncco1, C10H8N2O**

Vibrational wavenumbers, cm⁻¹: 6, 53, 62, 139, 180, 266, 318, 408, 477, 516, 552, 597, 625, 629, 705, 736, 753, 783, 783, 844, 846, 883, 920, 932, 952, 961, 980, 998, 1016, 1046, 1097, 1114, 1144, 1164, 1170, 1188, 1213, 1303, 1310, 1352, 1389, 1405, 1484, 1517, 1535, 1574, 1629, 1647, 1708, 3155, 3181, 3186, 3196, 3200, 3210, 3277, 3306
Zero-point energy: 422.4 kJ/mol
Entropy at 298.15 K (vibrations below 60 cm^-1 counted as 60): 421.8 J/(mol K)
Rotational constants (GHz): 1.718, 0.564, 0.498